# Reaction enthalpies from bond strengths (calculated, gas phase, 298.15 K, bond dissociation enthalpies in kJ/mol, machine-learned potential, ±2 kJ/mol)

CCC1CCCCC1N + S → CS + CC1CCCCC1N; broken C-C in CCC1CCCCC1N 368, S-H in S 380; formed C-S in CS 311, C-H in CC1CCCCC1N 424; ΔH 748 - 735 = 13 kJ/mol

CCC1CCCCC1N(C)C + C → CCCC1CCCCC1N(C)C + [H][H]; broken C-H in CCC1CCCCC1N(C)C 420, C-H in C 438; formed C-C in CCCC1CCCCC1N(C)C 371, H-H in [H][H] 435; ΔH 858 - 806 = 52 kJ/mol

CCC1CCCCC1S + O → OC1CCCCC1S + CC; broken C-C in CCC1CCCCC1S 363, O-H in O 496; formed C-O in OC1CCCCC1S 409, C-H in CC 423; ΔH 859 - 832 = 27 kJ/mol

CN(C)C1CCCCC1C#N + [H][H] → C#N + CN(C)C1CCCCC1; broken C-C in CN(C)C1CCCCC1C#N 501, H-H in [H][H] 435; formed C-H in C#N 528, C-H in CN(C)C1CCCCC1 413; ΔH 936 - 941 = -5 kJ/mol